Distorted molecules, calculated positions (pm) and forces (nN, ±0.014). Atoms in the order of the SMILES, hydrogens last

## C=C/C=C(/C=C)C(=O)Cl

Energy above the relaxed shape: 784 zJ

atom x y z Fx Fy Fz
C1 10.5 -169.3 274.2 1.265 3.700 -1.042
C2 29.9 -63.9 180.8 -0.084 0.418 3.248
C3 -15.7 -81.1 42.9 4.466 4.732 7.334
C4 -1.9 6.4 -55.0 3.912 8.318 7.625
C5 -46.6 -15.6 -173.0 -1.911 8.156 -17.908
C6 -33.6 94.8 -297.9 2.180 -7.863 17.961
C7 52.6 151.7 -17.8 12.485 -1.008 3.161
O8 182.8 171.6 15.7 -11.158 -2.597 -3.342
Cl9 -42.2 291.5 2.5 -1.444 -0.343 -0.515
H10 45.0 -155.2 381.8 -1.024 -0.632 -2.716
H11 -37.6 -263.9 241.4 0.805 1.245 0.595
H12 74.8 45.5 213.9 -1.680 -5.150 -1.298
H13 -61.6 -164.7 23.3 -3.659 -7.371 -1.808
H14 -104.9 -97.1 -197.1 -1.346 -2.986 -0.689
H15 16.6 175.9 -264.3 2.115 4.203 -0.210
H16 -76.3 60.9 -374.4 -4.923 -2.819 -10.394

## CP(C)CC(=O)[C@@H]1CO1

Energy above the relaxed shape: 876 zJ

atom x y z Fx Fy Fz
C1 -125.4 -13.2 139.4 2.170 -4.624 8.206
P2 -3.3 -141.4 123.9 4.919 -1.264 -3.803
C3 -68.7 -264.7 -6.6 -11.863 9.332 12.763
C4 117.7 -61.9 -11.5 -0.134 6.236 7.677
C5 46.8 29.8 -91.1 -7.970 -3.997 -13.730
O6 -8.8 -31.6 -202.7 3.215 5.758 7.459
C7 22.5 183.7 -82.0 -8.803 -14.539 2.855
C8 127.9 255.6 -73.8 16.295 -3.422 7.418
O9 53.4 221.2 57.7 0.568 1.676 -3.887
H10 -90.6 71.1 193.3 0.753 1.345 0.130
H11 -186.4 -70.5 213.5 -0.362 1.100 -0.381
H12 -183.0 0.9 63.4 -5.264 2.265 -7.706
H13 -162.9 -298.8 75.5 3.630 0.242 -4.560
H14 -11.9 -334.2 -30.3 8.352 -10.202 -2.689
H15 -109.5 -213.0 -84.7 -1.827 1.927 -3.378
H16 163.5 -132.7 -66.5 2.224 -3.726 -2.638
H17 186.3 11.2 36.7 0.673 -1.878 0.993
H18 -71.6 211.2 -119.3 -1.527 0.804 -0.924
H19 241.7 215.3 -61.2 -4.779 1.107 -1.406
H20 123.8 347.8 -91.8 -0.273 11.859 -2.398